# Computed vibrations of NCNC(=O)C[N+](=O)[O-], C3H7N3O3 (isolated molecules, harmonic)

Frequencies (harmonic, cm-1): 44, 50, 104, 112, 177, 254, 366, 387, 438, 492, 529, 561, 660, 703, 790, 836, 870, 952, 980, 1007, 1057, 1142, 1215, 1261, 1294, 1329, 1407, 1410, 1416, 1460, 1492, 1564, 1614, 1670, 1748, 3092, 3109, 3148, 3204, 3520, 3610, 3611
Zero-point energy: 3.390 eV
Entropy at 298.15 K (vibrations below 60 cm^-1 counted as 60): 401.7 J/(mol K)
Rotational constants (GHz): 3.482, 0.918, 0.794